Relaxed molecules: computed positions (Å); atoms in no particular order

atom x y z
H1 -1.194 3.688 -0.885
H2 -2.313 -3.041 0.667
C3 0.697 -1.625 0.321
H4 2.814 -1.239 0.488
C5 0.457 2.465 -0.171
C6 -0.953 2.673 -0.603
C7 -1.861 1.702 -0.659
C8 -0.431 -1.928 1.029
H9 -2.865 1.913 -0.996
C10 -0.932 -2.951 -0.987
S11 0.614 -2.271 -1.271
H12 1.826 -0.678 1.837
C13 1.844 0.601 0.160
O14 2.772 1.148 -0.366
O15 0.617 1.160 0.313
H16 -0.585 -1.605 2.049
Cl17 0.869 3.634 1.131
C18 1.860 -0.789 0.753
H19 -1.427 -3.512 -1.761
H20 -1.621 0.687 -0.373
H21 1.179 2.661 -0.960
C22 -1.367 -2.694 0.281

Bonds of each atom but hydrogen, with their lengths:
C3: C8 1.366, S11 1.720, C18 1.496
C5: C6 1.489, O15 1.401, Cl17 1.798, H21 1.087
C6: H1 1.081, C5 1.489, C7 1.331
C7: C6 1.331, H9 1.080, H20 1.081
C8: C3 1.366, H16 1.081, C22 1.422
C10: S11 1.713, H19 1.076, C22 1.365
S11: C3 1.720, C10 1.713
C13: O14 1.199, O15 1.357, C18 1.511
O14: C13 1.199
O15: C5 1.401, C13 1.357
Cl17: C5 1.798
C18: C3 1.496, H4 1.088, H12 1.090, C13 1.511
C22: H2 1.079, C8 1.422, C10 1.365

Double bonds: C6=C7, C13=O14
Aromatic bonds: C3:C8, C3:S11, C8:C22, C10:S11, C10:C22

SMILES: C=C[C@@H](Cl)OC(=O)Cc1cccs1

Atoms in the order of the SMILES: C7, C6, C5, Cl17, O15, C13, O14, C18, C3, C8, C22, C10, S11

atom x y z
H1 3.387 -0.826 1.776
C2 1.920 -0.627 0.283
H3 -2.388 1.338 0.753
C4 -0.528 -0.677 -0.175
H5 0.997 0.135 -1.446
H6 -1.748 -1.171 -3.654
C7 0.780 0.112 -0.373
H8 -0.396 3.034 1.103
H9 -1.712 1.345 2.363
C10 -1.481 1.110 1.322
H11 -0.318 -1.747 -0.243
C12 0.648 1.532 0.096
C13 -0.362 1.984 0.841
S14 -1.769 -0.322 -1.455
H15 1.432 2.215 -0.210
H16 2.178 -1.577 -0.174
H17 -0.382 -0.626 1.946
H18 -0.094 -0.829 -3.134
H19 2.363 0.715 1.847
C20 -1.051 -1.244 -2.823
C21 2.592 -0.224 1.360
C22 -1.129 -0.367 1.192
H23 -2.007 -0.990 1.363
H24 -0.930 -2.293 -2.557

Bonds of each atom but hydrogen, with their lengths:
C2: C7 1.509, H16 1.085, C21 1.332
C4: C7 1.540, H11 1.093, S14 1.818, C22 1.525
C7: C2 1.509, C4 1.540, H5 1.095, C12 1.501
C10: H3 1.095, H9 1.092, C13 1.499, C22 1.524
C12: C7 1.501, C13 1.334, H15 1.084
C13: H8 1.083, C10 1.499, C12 1.334
S14: C4 1.818, C20 1.799
C20: H6 1.087, S14 1.799, H18 1.088, H24 1.089
C21: H1 1.081, C2 1.332, H19 1.082
C22: C4 1.525, C10 1.524, H17 1.093, H23 1.090

Double bonds: C2=C21, C12=C13

SMILES: C=C[C@@H]1C=CCC[C@H]1SC

Atoms in the order of the SMILES: C21, C2, C7, C12, C13, C10, C22, C4, S14, C20

atom x y z
H1 0.813 -0.663 1.642
H2 -0.462 4.787 -1.505
C3 0.342 -1.122 -1.053
C4 0.572 4.470 -1.364
C5 -0.029 -1.931 0.112
C6 -1.015 -3.923 1.038
C7 0.266 -1.569 1.428
H8 -1.521 -4.872 0.906
H9 -0.916 -3.507 -1.063
O10 0.666 3.055 -1.321
H11 0.112 -2.137 3.491
C12 -0.111 1.163 -0.142
C13 -0.115 -2.408 2.468
N14 -0.753 -3.569 2.299
H15 0.675 0.659 -2.078
H16 0.967 4.911 -0.448
H17 0.620 -1.685 -1.937
C18 0.344 0.223 -1.145
H19 -0.360 3.179 0.475
H20 -0.619 0.809 0.741
C21 -0.674 -3.158 -0.068
C22 0.026 2.492 -0.269
H23 1.170 4.796 -2.208

Bonds of each atom but hydrogen, with their lengths:
C3: C5 1.466, H17 1.084, C18 1.348
C4: H2 1.091, O10 1.419, H16 1.091, H23 1.085
C5: C3 1.466, C7 1.396, C21 1.398
C6: H8 1.084, N14 1.336, C21 1.387
C7: H1 1.080, C5 1.396, C13 1.389
O10: C4 1.419, C22 1.354
C12: C18 1.448, H20 1.078, C22 1.342
C13: C7 1.389, H11 1.082, N14 1.335
N14: C6 1.336, C13 1.335
C18: C3 1.348, C12 1.448, H15 1.082
C21: C5 1.398, C6 1.387, H9 1.082
C22: O10 1.354, C12 1.342, H19 1.084

Double bonds: C3=C18, C12=C22
Aromatic bonds: C5:C7, C5:C21, C6:N14, C6:C21, C7:C13, C13:N14

SMILES: CO/C=C\C=C/c1ccncc1

Atoms in the order of the SMILES: C4, O10, C22, C12, C18, C3, C5, C21, C6, N14, C13, C7